## Calculated geometry (gas phase, Å, at the energy minimum)

### CC(=O)/C=C\c1cccc(C#N)c1, C11H9NO

22
CC(=O)/C=C\c1cccc(C#N)c1
C -0.77 0.97 1.39
H -1.91 -1.43 1.10
C 1.67 -1.34 -0.34
C -0.17 -0.22 0.76
N -1.78 -4.70 -0.05
C -1.15 -3.73 0.02
H 1.74 0.68 0.36
H -1.01 2.84 -1.82
H -0.40 1.22 -1.53
C 0.25 2.73 -0.13
C 0.93 -2.51 -0.43
H 1.34 -3.40 -0.89
C -0.57 2.25 1.03
O 1.14 3.54 0.06
C -0.91 -1.40 0.69
H -1.41 0.78 2.24
H 0.68 2.48 -2.21
H 2.68 -1.32 -0.72
C -0.13 2.27 -1.51
C -0.37 -2.53 0.09
H -1.00 3.04 1.63
C 1.14 -0.21 0.26

Rotational constants (GHz): 1.993, 0.410, 0.379

### CC(=O)/C=C/c1cccc(CCl)c1, C11H11ClO

24
CC(=O)/C=C/c1cccc(CCl)c1
H 3.86 1.18 -1.00
H -1.33 -1.04 0.54
H -3.33 -1.23 1.83
C 2.50 -0.32 -0.30
H 0.92 -1.60 0.38
H -4.95 -1.20 1.11
H 4.40 -1.21 -0.78
C -3.67 0.32 0.38
C 3.57 -1.35 -0.09
H 3.17 -2.36 -0.20
C 2.83 0.94 -0.77
H -2.24 1.76 -0.34
C 0.17 0.34 -0.17
H -3.57 -1.82 0.19
C -3.89 -1.08 0.92
C -2.30 0.75 0.03
H -0.24 2.36 -0.79
Cl 4.26 -1.25 1.56
C -1.21 -0.03 0.16
C 0.52 1.61 -0.65
H 2.10 2.88 -1.32
O -4.59 1.09 0.23
C 1.84 1.90 -0.95
C 1.18 -0.61 0.00

Rotational constants (GHz): 1.517, 0.264, 0.233

### CC(=O)/C=C\c1cccc(CCl)c1, C11H11ClO

24
CC(=O)/C=C\c1cccc(CCl)c1
H -0.97 1.29 1.38
C -0.56 0.91 -1.91
C -1.27 -1.38 -1.75
H -0.65 1.89 -2.37
H 1.63 2.45 -1.23
H -0.60 -3.74 -0.74
C -0.20 -2.95 -0.11
H 2.28 2.91 1.00
H -0.38 -0.06 2.36
H -0.74 1.48 3.14
H 0.83 -3.18 0.16
O 1.86 1.39 3.02
C 1.56 2.12 0.82
C 0.37 0.72 -0.89
C 1.09 1.47 2.08
C -1.38 -0.12 -2.33
H -2.11 0.04 -3.12
C 1.22 1.83 -0.44
H -1.91 -2.19 -2.08
C -0.35 1.02 2.23
H 1.24 -0.73 0.43
C 0.49 -0.56 -0.33
C -0.33 -1.61 -0.75
Cl -1.13 -3.01 1.43

Rotational constants (GHz): 0.850, 0.544, 0.367

### CC(=O)/C=C\c1cccc(CO)c1, C11H12O2

25
CC(=O)/C=C\c1cccc(CO)c1
H 0.92 -0.24 0.98
C 0.44 1.06 -0.65
C -0.51 1.95 -1.17
H -0.11 -1.40 -1.70
C -1.71 2.14 -0.51
H 3.35 -0.28 -1.99
H 0.49 -3.08 -1.70
C -1.03 0.59 1.21
H -2.93 1.59 1.17
H -0.30 2.47 -2.09
H 0.14 -2.26 -0.18
H -2.45 2.81 -0.92
C 1.71 0.85 -1.37
H -2.36 -0.12 2.72
C -1.98 1.45 0.67
C 1.97 -1.68 -1.13
C 2.37 -0.31 -1.53
H 2.17 1.74 -1.78
C -1.29 -0.13 2.50
C 0.18 0.41 0.55
O 2.84 -2.48 -0.84
C 0.52 -2.12 -1.19
H -0.78 0.39 3.32
O -0.80 -1.46 2.38
H -0.84 -1.87 3.25

Rotational constants (GHz): 1.086, 0.619, 0.437

### CC(=O)/C=C/c1cccc(Cc2ccccc2)c1, C17H16O

34
CC(=O)/C=C/c1cccc(Cc2ccccc2)c1
O 1.88 -1.80 5.18
C 0.87 1.08 -5.10
H 1.27 -1.54 2.76
C -2.20 0.19 1.24
H -2.03 0.15 -2.15
C 1.73 2.30 -3.21
C -0.61 -0.57 2.95
C 1.38 1.25 -2.37
H 0.05 -0.86 -4.66
C 0.51 -1.14 3.42
C 0.83 -1.29 4.85
C 0.40 -1.04 -1.96
C -0.51 -0.61 -0.84
H -1.34 -0.20 3.66
H 2.19 3.18 -2.80
H -3.54 0.85 -0.31
H -2.86 0.51 2.04
C 0.77 0.10 -2.88
C -0.15 -0.79 5.88
C -0.14 -0.79 0.49
C -2.58 0.38 -0.09
C 0.52 0.03 -4.25
C -1.74 -0.01 -1.12
C -0.97 -0.39 1.54
H 1.56 1.33 -1.31
H 0.82 -1.25 0.70
H 0.66 1.00 -6.16
H 1.30 -1.48 -1.54
C 1.47 2.21 -4.58
H -0.09 -1.82 -2.55
H -0.33 0.28 5.76
H -1.11 -1.30 5.77
H 0.25 -0.99 6.87
H 1.74 3.03 -5.23

Rotational constants (GHz): 0.933, 0.161, 0.149

### CC(=O)/C=C\c1cccc(Cc2ccccc2)c1, C17H16O

34
CC(=O)/C=C\c1cccc(Cc2ccccc2)c1
C -2.69 -2.02 0.17
C 2.74 0.08 -1.77
C 1.49 1.64 1.99
C -0.06 -0.34 2.36
C 0.97 0.42 1.55
C 2.32 0.61 -0.47
C -2.23 0.45 1.36
H 0.00 1.03 -1.76
C -1.31 -0.59 1.56
O 0.16 -2.08 -2.72
C -0.46 0.16 -2.21
H -4.06 1.06 0.43
H 2.44 -1.04 -3.52
C 2.84 1.81 0.01
H -2.05 1.41 1.81
H -0.90 0.45 -3.16
C -3.36 0.25 0.58
C -1.56 -1.82 0.96
C 0.53 -0.94 -2.50
H 0.36 -1.30 2.67
C 2.43 2.32 1.23
H 1.02 -1.04 -0.01
C -3.59 -0.99 -0.02
H -1.26 -0.22 -1.57
H -2.85 -2.98 -0.29
H 3.77 0.26 -2.04
H -0.29 0.22 3.26
H 1.16 2.04 2.94
H -4.47 -1.14 -0.63
H 2.83 3.26 1.59
C 1.40 -0.09 0.33
H -0.86 -2.63 1.11
H 3.57 2.35 -0.59
C 1.98 -0.61 -2.63

Rotational constants (GHz): 0.557, 0.385, 0.263